# Bond lengths and angles, computed (isolated molecules, atoms numbered as in the SMILES, hydrogens last)

## O=C(OO)C1CCCCC1

{"bond": "O1=C2", "length_angstrom": 1.208}
{"bond": "C2-O3", "length_angstrom": 1.347}
{"bond": "O3-O4", "length_angstrom": 1.439}
{"bond": "C2-C5", "length_angstrom": 1.499}
{"bond": "C5-C6", "length_angstrom": 1.533}
{"bond": "C6-C7", "length_angstrom": 1.524}
{"bond": "C7-C8", "length_angstrom": 1.525}
{"bond": "C8-C9", "length_angstrom": 1.525}
{"bond": "C9-C10", "length_angstrom": 1.524}
{"bond": "C10-C5", "length_angstrom": 1.532}

{"angle": "O1-C2-O3", "value_degrees": 121.9}
{"angle": "O1-C2-C5", "value_degrees": 126.8}
{"angle": "O3-C2-C5", "value_degrees": 111.3}
{"angle": "C2-O3-O4", "value_degrees": 110.5}
{"angle": "C2-C5-C6", "value_degrees": 109.5}
{"angle": "C2-C5-C10", "value_degrees": 109.7}
{"angle": "C6-C5-C10", "value_degrees": 110.7}
{"angle": "C5-C6-C7", "value_degrees": 110.6}
{"angle": "C6-C7-C8", "value_degrees": 111.2}
{"angle": "C7-C8-C9", "value_degrees": 111.0}
{"angle": "C8-C9-C10", "value_degrees": 111.2}
{"angle": "C9-C10-C5", "value_degrees": 110.6}

## O=C[C@H]1CCC[C@@H](C(F)(F)F)C1

{"bond": "O1=C2", "length_angstrom": 1.206}
{"bond": "C2-C3", "length_angstrom": 1.505}
{"bond": "C3-C4", "length_angstrom": 1.532}
{"bond": "C4-C5", "length_angstrom": 1.524}
{"bond": "C5-C6", "length_angstrom": 1.524}
{"bond": "C6-C7", "length_angstrom": 1.528}
{"bond": "C7-C8", "length_angstrom": 1.509}
{"bond": "C8-F9", "length_angstrom": 1.340}
{"bond": "C8-F10", "length_angstrom": 1.341}
{"bond": "C8-F11", "length_angstrom": 1.339}
{"bond": "C7-C12", "length_angstrom": 1.527}
{"bond": "C12-C3", "length_angstrom": 1.521}

{"angle": "O1-C2-C3", "value_degrees": 124.7}
{"angle": "C2-C3-C4", "value_degrees": 109.6}
{"angle": "C2-C3-C12", "value_degrees": 112.3}
{"angle": "C4-C3-C12", "value_degrees": 111.5}
{"angle": "C3-C4-C5", "value_degrees": 110.5}
{"angle": "C4-C5-C6", "value_degrees": 111.3}
{"angle": "C5-C6-C7", "value_degrees": 110.6}
{"angle": "C6-C7-C8", "value_degrees": 111.0}
{"angle": "C6-C7-C12", "value_degrees": 111.4}
{"angle": "C8-C7-C12", "value_degrees": 110.9}
{"angle": "C7-C8-F9", "value_degrees": 112.2}
{"angle": "C7-C8-F10", "value_degrees": 111.6}
{"angle": "C7-C8-F11", "value_degrees": 111.8}
{"angle": "F9-C8-F10", "value_degrees": 107.0}

## O=C[C@H]1CCC[C@H](C=O)C1

{"bond": "O1=C2", "length_angstrom": 1.207}
{"bond": "C2-C3", "length_angstrom": 1.508}
{"bond": "C3-C4", "length_angstrom": 1.533}
{"bond": "C4-C5", "length_angstrom": 1.525}
{"bond": "C5-C6", "length_angstrom": 1.524}
{"bond": "C6-C7", "length_angstrom": 1.520}
{"bond": "C7-C8", "length_angstrom": 1.503}
{"bond": "C8=O9", "length_angstrom": 1.208}
{"bond": "C7-C10", "length_angstrom": 1.535}
{"bond": "C10-C3", "length_angstrom": 1.524}

{"angle": "O1-C2-C3", "value_degrees": 125.2}
{"angle": "C2-C3-C4", "value_degrees": 109.9}
{"angle": "C2-C3-C10", "value_degrees": 112.7}
{"angle": "C4-C3-C10", "value_degrees": 112.0}
{"angle": "C3-C4-C5", "value_degrees": 111.4}
{"angle": "C4-C5-C6", "value_degrees": 111.0}
{"angle": "C5-C6-C7", "value_degrees": 110.5}
{"angle": "C6-C7-C8", "value_degrees": 112.8}
{"angle": "C6-C7-C10", "value_degrees": 111.6}
{"angle": "C8-C7-C10", "value_degrees": 108.8}
{"angle": "C7-C8-O9", "value_degrees": 124.8}
{"angle": "C7-C10-C3", "value_degrees": 111.6}

## O=C[C@H]1CCC[C@@H](C=O)C1

{"bond": "O1=C2", "length_angstrom": 1.207}
{"bond": "C2-C3", "length_angstrom": 1.505}
{"bond": "C3-C4", "length_angstrom": 1.532}
{"bond": "C4-C5", "length_angstrom": 1.525}
{"bond": "C5-C6", "length_angstrom": 1.524}
{"bond": "C6-C7", "length_angstrom": 1.521}
{"bond": "C7-C8", "length_angstrom": 1.505}
{"bond": "C8=O9", "length_angstrom": 1.207}
{"bond": "C7-C10", "length_angstrom": 1.532}
{"bond": "C10-C3", "length_angstrom": 1.520}

{"angle": "O1-C2-C3", "value_degrees": 124.7}
{"angle": "C2-C3-C4", "value_degrees": 109.8}
{"angle": "C2-C3-C10", "value_degrees": 112.5}
{"angle": "C4-C3-C10", "value_degrees": 111.3}
{"angle": "C3-C4-C5", "value_degrees": 110.7}
{"angle": "C4-C5-C6", "value_degrees": 111.4}
{"angle": "C5-C6-C7", "value_degrees": 111.0}
{"angle": "C6-C7-C8", "value_degrees": 112.6}
{"angle": "C6-C7-C10", "value_degrees": 111.6}
{"angle": "C8-C7-C10", "value_degrees": 109.4}
{"angle": "C7-C8-O9", "value_degrees": 124.7}
{"angle": "C7-C10-C3", "value_degrees": 110.5}

## O=C[C@H]1CCC[C@H](Cc2ccccc2)C1

{"bond": "O1=C2", "length_angstrom": 1.207}
{"bond": "C2-C3", "length_angstrom": 1.509}
{"bond": "C3-C4", "length_angstrom": 1.524}
{"bond": "C4-C5", "length_angstrom": 1.526}
{"bond": "C5-C6", "length_angstrom": 1.525}
{"bond": "C6-C7", "length_angstrom": 1.526}
{"bond": "C7-C8", "length_angstrom": 1.531}
{"bond": "C8-C9", "length_angstrom": 1.504}
{"bond": "C9:C10", "length_angstrom": 1.396}
{"bond": "C10:C11", "length_angstrom": 1.389}
{"bond": "C11:C12", "length_angstrom": 1.392}
{"bond": "C12:C13", "length_angstrom": 1.389}
{"bond": "C13:C14", "length_angstrom": 1.392}
{"bond": "C7-C15", "length_angstrom": 1.526}
{"bond": "C15-C3", "length_angstrom": 1.532}
{"bond": "C14:C9", "length_angstrom": 1.394}

{"angle": "O1-C2-C3", "value_degrees": 125.3}
{"angle": "C2-C3-C4", "value_degrees": 112.9}
{"angle": "C2-C3-C15", "value_degrees": 109.6}
{"angle": "C4-C3-C15", "value_degrees": 112.1}
{"angle": "C3-C4-C5", "value_degrees": 111.8}
{"angle": "C4-C5-C6", "value_degrees": 111.4}
{"angle": "C5-C6-C7", "value_degrees": 111.4}
{"angle": "C6-C7-C8", "value_degrees": 111.2}
{"angle": "C6-C7-C15", "value_degrees": 109.9}
{"angle": "C8-C7-C15", "value_degrees": 111.6}
{"angle": "C7-C8-C9", "value_degrees": 113.1}
{"angle": "C8-C9-C10", "value_degrees": 120.1}
{"angle": "C8-C9-C14", "value_degrees": 121.5}
{"angle": "C10-C9-C14", "value_degrees": 118.4}

## O=C[C@H]1CCC[C@@H](Cc2ccccc2)C1

{"bond": "O1=C2", "length_angstrom": 1.207}
{"bond": "C2-C3", "length_angstrom": 1.504}
{"bond": "C3-C4", "length_angstrom": 1.520}
{"bond": "C4-C5", "length_angstrom": 1.524}
{"bond": "C5-C6", "length_angstrom": 1.525}
{"bond": "C6-C7", "length_angstrom": 1.526}
{"bond": "C7-C8", "length_angstrom": 1.532}
{"bond": "C8-C9", "length_angstrom": 1.504}
{"bond": "C9:C10", "length_angstrom": 1.393}
{"bond": "C10:C11", "length_angstrom": 1.392}
{"bond": "C11:C12", "length_angstrom": 1.389}
{"bond": "C12:C13", "length_angstrom": 1.392}
{"bond": "C13:C14", "length_angstrom": 1.389}
{"bond": "C7-C15", "length_angstrom": 1.526}
{"bond": "C15-C3", "length_angstrom": 1.533}
{"bond": "C14:C9", "length_angstrom": 1.396}

{"angle": "O1-C2-C3", "value_degrees": 124.9}
{"angle": "C2-C3-C4", "value_degrees": 113.0}
{"angle": "C2-C3-C15", "value_degrees": 109.2}
{"angle": "C4-C3-C15", "value_degrees": 111.5}
{"angle": "C3-C4-C5", "value_degrees": 110.6}
{"angle": "C4-C5-C6", "value_degrees": 111.3}
{"angle": "C5-C6-C7", "value_degrees": 111.9}
{"angle": "C6-C7-C8", "value_degrees": 110.9}
{"angle": "C6-C7-C15", "value_degrees": 110.1}
{"angle": "C8-C7-C15", "value_degrees": 111.6}
{"angle": "C7-C8-C9", "value_degrees": 113.3}
{"angle": "C8-C9-C10", "value_degrees": 121.3}
{"angle": "C8-C9-C14", "value_degrees": 120.2}
{"angle": "C10-C9-C14", "value_degrees": 118.4}